Computed enthalpies of homolysis (gas phase, 298.15 K, from a machine-learned potential, ±0.5 kcal/mol):

Cn1ccc(=O)cc1:

bond	radicals formed	enthalpy of homolysis (kcal/mol)
C-N	[CH3] + O=C1C=C[N]C=C1	74.7
C-H	[CH2]n1ccc(=O)cc1 + [H]	93.0
C-H	Cn1[c]cc(=O)cc1 + [H]	111.5
C-H	Cn1c[c]c(=O)cc1 + [H]	115.7

N#Cn1ccc(=O)cc1:

bond	radicals formed	enthalpy of homolysis (kcal/mol)
C-N	[C]#N + O=C1C=C[N]C=C1	94.6
C-H	N#Cn1[c]cc(=O)cc1 + [H]	114.3
C-H	N#Cn1c[c]c(=O)cc1 + [H]	116.4